**Isomers of C10H11N3O3S (computed, gas phase, 298.15 K, ±0.03 eV)**

| isomer | ΔH relative to the lowest isomer listed (eV) |
| --- | --- |
| CC(=O)Nc1cccc(S(=O)(=O)NCC#N)c1 | 0.000 |
| OCCSc1c(/C=N/O)ccc2[nH]nc(O)c12 | 1.745 |